Calculated bonds broken and formed (gas phase, 298.15 K, bond dissociation enthalpies in kJ/mol, ±1.8 kJ/mol)

CN1CC1 + hydrogen peroxide, OO → CN1CC1O + water, O; broken C-H in CN1CC1 437.1, O-O in hydrogen peroxide, OO 209.5; formed C-O in CN1CC1O 432.8, H-O in water, O 496.4; ΔH 646.6 - 929.2 = -282.6 kJ/mol